**Bond dissociation enthalpies (calculated, gas phase, 298.15 K, from a machine-learned potential, ±0.5 kcal/mol)**

CC(=O)NCS(=O)(=O)NCCO

bond	radicals formed	bond dissociation enthalpy (kcal/mol)
N-H	CC(=O)[N]CS(=O)(=O)NCCO + hydrogen atom ([H])	109.5
O-H	CC(=O)NCS(=O)(=O)NCC[O] + hydrogen atom ([H])	106.5
N-H	CC(=O)NCS(=O)(=O)[N]CCO + hydrogen atom ([H])	102.3
C-N	acetyl radical (C[C]=O) + [NH]CS(=O)(=O)NCCO	98.4
C-N	CC([NH])=O + [CH2]S(=O)(=O)NCCO	98.4
C-H	[CH2]C(=O)NCS(=O)(=O)NCCO + hydrogen atom ([H])	98.0
C-H	CC(=O)NCS(=O)(=O)N[CH]CO + hydrogen atom ([H])	95.8
C-O	[CH2]CNS(=O)(=O)CNC(C)=O + hydroxyl radical ([OH])	95.6
C-H	CC(=O)N[CH]S(=O)(=O)NCCO + hydrogen atom ([H])	95.5
C-H	CC(=O)NCS(=O)(=O)NC[CH]O + hydrogen atom ([H])	93.7
C-N	CC(=O)NCS([NH])(=O)=O + [CH2]CO	91.5
C-C	methyl radical ([CH3]) + O=[C]NCS(=O)(=O)NCCO	89.8
C-C	[CH2]NS(=O)(=O)CNC(C)=O + [CH2]O	83.3
N-S	CC(=O)NC[S](=O)=O + [NH]CCO	74.2
C-S	[CH2]NC(C)=O + O=[S](=O)NCCO	68.2

C1CNC2CCCC2C1

bond	radicals formed	bond dissociation enthalpy (kcal/mol)
C-H	[CH]1CNC2CCCC2C1 + hydrogen atom ([H])	100.0
C-H	[CH]1CCNC2CCCC12 + hydrogen atom ([H])	98.3
C-H	[CH]1CCC2CCCNC12 + hydrogen atom ([H])	98.3
C-H	[CH]1CC2CCCNC2C1 + hydrogen atom ([H])	97.2
C-H	[CH]1CCC2NCCCC12 + hydrogen atom ([H])	96.8
C-H	C1CNC2CCC[C]2C1 + hydrogen atom ([H])	96.4
N-H	C1C[N]C2CCCC2C1 + hydrogen atom ([H])	95.1
C-H	[CH]1CCC2CCCC2N1 + hydrogen atom ([H])	92.8
C-H	C1CN[C]2CCCC2C1 + hydrogen atom ([H])	90.5